Vibrations (calculated, gas phase, harmonic)

**O=C(Nc1cccc([N+](=O)[O-])c1)N[C@@H]1CCCC[C@@H]2CCCC[C@@H]21, C18H25N3O3**

Frequencies (harmonic, cm-1): 11, 19, 32, 40, 61, 72, 81, 111, 136, 169, 172, 187, 200, 238, 245, 267, 274, 303, 319, 344, 366, 375, 381, 405, 408, 433, 440, 468, 490, 518, 530, 542, 552, 607, 627, 643, 684, 697, 747, 750, 765, 779, 790, 810, 831, 838, 842, 859, 870, 910, 920, 931, 935, 952, 959, 973, 980, 992, 1006, 1015, 1040, 1044, 1055, 1085, 1088, 1106, 1110, 1114, 1117, 1131, 1147, 1157, 1171, 1186, 1203, 1216, 1233, 1245, 1259, 1277, 1281, 1289, 1300, 1305, 1328, 1342, 1344, 1347, 1354, 1361, 1369, 1381, 1384, 1387, 1390, 1396, 1396, 1402, 1416, 1426, 1464, 1484, 1492, 1494, 1497, 1499, 1508, 1511, 1515, 1518, 1533, 1563, 1594, 1642, 1670, 1770, 3003, 3017, 3021, 3021, 3023, 3026, 3028, 3029, 3034, 3039, 3057, 3060, 3066, 3069, 3074, 3074, 3079, 3082, 3090, 3171, 3206, 3245, 3274, 3616, 3630
Zero-point energy: 1106 kJ/mol
Entropy at 298.15 K (vibrations below 60 cm^-1 counted as 60): 638.3 J/(mol K)
Rotational constants (GHz): 0.469, 0.100, 0.091

**O=C(Nc1cccc([N+](=O)[O-])c1)N[C@@H]1CCCC[C@H]2CCCC[C@@H]21, C18H25N3O3**

Frequencies (harmonic, cm-1): 12, 16, 40, 44, 60, 63, 92, 96, 123, 165, 174, 186, 201, 238, 263, 269, 282, 307, 319, 332, 351, 360, 385, 417, 418, 434, 438, 464, 486, 501, 539, 544, 561, 576, 627, 662, 685, 687, 751, 765, 780, 797, 801, 810, 817, 841, 850, 872, 887, 895, 896, 916, 938, 940, 956, 971, 983, 999, 1007, 1014, 1038, 1053, 1075, 1085, 1092, 1101, 1105, 1115, 1121, 1125, 1148, 1148, 1177, 1187, 1207, 1224, 1240, 1244, 1273, 1276, 1277, 1290, 1295, 1326, 1332, 1335, 1347, 1349, 1361, 1371, 1375, 1377, 1380, 1386, 1388, 1391, 1394, 1400, 1414, 1421, 1452, 1486, 1490, 1491, 1494, 1494, 1500, 1507, 1508, 1526, 1538, 1568, 1591, 1641, 1672, 1768, 2982, 3001, 3003, 3010, 3012, 3016, 3018, 3022, 3025, 3028, 3055, 3065, 3068, 3068, 3073, 3075, 3077, 3080, 3081, 3202, 3210, 3243, 3256, 3622, 3630
Zero-point energy: 1105 kJ/mol
Entropy at 298.15 K (vibrations below 60 cm^-1 counted as 60): 640.9 J/(mol K)
Rotational constants (GHz): 0.457, 0.091, 0.087

**C#CCN(C(=O)O)c1ccc(Cl)cc1, C10H8ClNO2**

Frequencies (harmonic, cm-1): 46, 60, 64, 87, 105, 173, 209, 263, 285, 312, 354, 387, 416, 422, 488, 504, 527, 544, 632, 651, 655, 676, 697, 726, 774, 790, 832, 847, 921, 945, 962, 979, 1030, 1041, 1124, 1134, 1171, 1205, 1210, 1271, 1310, 1337, 1354, 1391, 1437, 1467, 1493, 1538, 1625, 1648, 1801, 2179, 3085, 3140, 3201, 3211, 3216, 3239, 3462, 3811
Zero-point energy: 421 kJ/mol
Entropy at 298.15 K (vibrations below 60 cm^-1 counted as 60): 476.6 J/(mol K)
Rotational constants (GHz): 1.247, 0.327, 0.271